# Geometry of COc1ccc([C@@H]2CC[C@H](C3CC3)C2=O)cc1, C15H18O2, calculated (isolated molecules, Å, at the energy minimum)

35
COc1ccc([C@@H]2CC[C@H](C3CC3)C2=O)cc1
H 1.13 0.88 -1.82
H 1.25 -1.88 -3.04
C -1.65 -0.33 -1.91
C 0.79 -1.18 -2.33
C -0.06 -1.06 1.77
C 1.71 -1.21 -0.01
C 0.85 1.00 0.98
C -0.57 -0.78 -2.85
H -2.50 -1.64 -3.49
H -2.26 0.51 -2.20
C 1.73 0.01 -2.10
H -0.51 -0.23 -3.78
H 2.23 -1.96 0.58
H 3.12 0.43 -0.43
H -1.45 -0.40 -0.85
H -1.59 -0.89 3.27
C -0.87 1.02 2.67
C -1.72 3.02 3.59
H 3.42 -1.08 -1.29
H -0.74 3.40 3.90
C 0.79 -1.93 -1.00
C -1.79 -1.62 -2.67
H -1.69 -2.53 -2.11
C 0.01 1.71 1.84
C -0.90 -0.37 2.63
H -2.46 3.30 4.33
H -1.99 3.46 2.63
H -0.11 -2.14 1.73
H 1.52 1.56 0.34
H 0.06 2.79 1.85
O 0.19 -2.95 -0.77
H 2.30 0.27 -2.99
C 0.83 -0.39 0.93
O -1.72 1.61 3.54
C 2.63 -0.41 -0.93

Rotational constants (GHz): 0.829, 0.293, 0.274